Calculated conformers (gas phase, atoms numbered as in the SMILES, hydrogens last, machine-learned potential, ±0.1 kcal/mol)

FC(F)(F)O[C@H]1CSC[C@@H]2SCCC[C@H]12:

conformer: shape, ΔE (kcal/mol)
- 1: F1-C2-O5-C6 64°; C2-O5-C6-C7 102°; O5 on C6 equatorial; S11 on C10 axial; C14 on C15 equatorial; C9 on C10 equatorial; C6 on C15 axial, 0.00
- 2: F1-C2-O5-C6 177°; C2-O5-C6-C7 142°, 4.29
- 3: F1-C2-O5-C6 -177°; C2-O5-C6-C7 99°, 4.30
- 4: F1-C2-O5-C6 63°; C2-O5-C6-C7 99°, 4.37
- 5: F1-C2-O5-C6 -177°; C2-O5-C6-C7 98°, 4.84

FC(F)(F)O[C@H]1N[C@H]1CSC1SCCS1:

- 1: F1-C2-O5-C6 62°; C2-O5-C6-N7 -163°; N7-C8-C9-S10 -79°; C8-C9-S10-C11 80°; C9-S10-C11-S12 65°, 0.00
- 2: F1-C2-O5-C6 61°; C2-O5-C6-N7 93°; N7-C8-C9-S10 168°; C8-C9-S10-C11 -73°; C9-S10-C11-S12 -159°, 0.26
- 3: F1-C2-O5-C6 59°; C2-O5-C6-N7 -165°; N7-C8-C9-S10 -91°; C8-C9-S10-C11 65°; C9-S10-C11-S12 156°, 0.59
- 4: F1-C2-O5-C6 59°; C2-O5-C6-N7 -169°; N7-C8-C9-S10 -91°; C8-C9-S10-C11 58°; C9-S10-C11-S12 -178°, 1.76

FC(F)(F)O[C@H]1N[C@H]2C[C@@H](Br)S[C@H]21:

- 1: F1-C2-O5-C6 -53°; C2-O5-C6-N7 89°, 0.00
- 2: F1-C2-O5-C6 -67°; C2-O5-C6-N7 161°, 0.82
- 3: F1-C2-O5-C6 -70°; C2-O5-C6-N7 156°, 3.07
- 4: F1-C2-O5-C6 176°; C2-O5-C6-N7 168°, 3.63

FC(F)(F)O[C@H]1N[C@H]2C[C@@H](Br)S[C@@H]21:

- 1: F1-C2-O5-C6 175°; C2-O5-C6-N7 168°, 0.00
- 2: F1-C2-O5-C6 -65°; C2-O5-C6-N7 163°, 3.28

FC(F)(F)O[C@H]1N[C@H]2CCNC[C@H]2[C@H]1C(F)(F)F:

- 1: F1-C2-O5-C6 -55°; C2-O5-C6-N7 90°; C13-C14-C15-F16 178°; N7 on C8 axial; C14 on C13 equatorial, 0.00
- 2: F1-C2-O5-C6 -174°; C2-O5-C6-N7 92°; C13-C14-C15-F16 58°, 2.85
- 3: F1-C2-O5-C6 -176°; C2-O5-C6-N7 94°; C13-C14-C15-F16 180°, 3.46
- 4: F1-C2-O5-C6 67°; C2-O5-C6-N7 94°; C13-C14-C15-F16 -178°, 5.88

FC(F)(F)O[C@H]1N[C@H]2CCNC[C@H]2[C@@H]1C(F)(F)F:

- 1: F1-C2-O5-C6 65°; C2-O5-C6-N7 90°; C13-C14-C15-F16 60°; N7 on C8 equatorial; C14 on C13 axial, 0.00
- 2: F1-C2-O5-C6 65°; C2-O5-C6-N7 90°; C13-C14-C15-F16 62°; N7 on C8 equatorial; C14 on C13 axial, 0.29
- 3: F1-C2-O5-C6 67°; C2-O5-C6-N7 88°; C13-C14-C15-F16 -60°; N7 on C8 axial; C14 on C13 equatorial, 0.74
- 4: F1-C2-O5-C6 66°; C2-O5-C6-N7 154°; C13-C14-C15-F16 -61°; N7 on C8 equatorial; C14 on C13 axial, 1.40